Isomers, calculated (gas phase, 298.15 K, machine-learned potential, ±0.9 kJ/mol)

C16H16N4O3

isomer,ΔH relative to the lowest isomer listed (kJ/mol)
NC(=O)[C@@H]1CCN[C@@H]1[C@@H](O)c1c2ccccc2nc2ocnc12,8
NC(=O)[C@@H]1CCN[C@H]1[C@@H](O)c1c2ccccc2nc2ocnc12,1
NC(=O)[C@@H]1CCN[C@H]1[C@H](O)c1c2ccccc2nc2ocnc12,0
NC(=O)[C@@H]1CCN[C@@H]1[C@H](O)c1c2ccccc2nc2ocnc12,10

C10H12O

isomer,ΔH relative to the lowest isomer listed (kJ/mol)
CC/C=C\Oc1ccccc1,0
CC/C=C/Oc1ccccc1,2

C14H16O2

isomer,ΔH relative to the lowest isomer listed (kJ/mol)
OCC[C@H]1C=C[C@@H](Oc2ccccc2)C=C1,0
OCC[C@H]1C=C[C@H](Oc2ccccc2)C=C1,2

C12H16FN5OS3Si

isomer,ΔH relative to the lowest isomer listed (kJ/mol)
CCO[C@@H](C[Si@](CF)(CC#N)CSc1ncsn1)c1nncs1,0
CCO[C@@H](C[Si@@](CF)(CC#N)CSc1ncsn1)c1nncs1,4

C7H14N2O2

isomer,ΔH relative to the lowest isomer listed (kJ/mol)
C[C@@]1(CN)CC[C@@H](C(N)=O)O1,0
C[C@@]1(CN)CC[C@H](C(N)=O)O1,5

C7H9NO2

isomer,ΔH relative to the lowest isomer listed (kJ/mol)
C=C[C@@H](CO)O/C=C\C#N,0
C=C[C@@H](CO)O/C=C/C#N,1

C8H18N2O2Si

isomer,ΔH relative to the lowest isomer listed (kJ/mol)
CN(C)/C=N/OC(=O)C[Si](C)(C)C,0
CN(C)/C=N\OC(=O)C[Si](C)(C)C,14

C4H9NO6S

isomer,ΔH relative to the lowest isomer listed (kJ/mol)
CS(=O)(=O)C[C@@H](O)[C@H](O)[N+](=O)[O-],2
CS(=O)(=O)C[C@@H](O)[C@@H](O)[N+](=O)[O-],0